Calculated conformers (gas phase, atoms numbered as in the SMILES, hydrogens last, ±0.1 kcal/mol):

CS(=O)(=O)[C@@H]1CCO[C@@H](OC(F)(F)F)[C@@H]1CCc1ccccc1

conformer: shape, energy above the lowest (kcal/mol)
- 1: C1-S2-C5-C6 -83°; O8-C9-O10-C11 -83°; C9-O10-C11-F12 60°; C9-C15-C16-C17 99°; C15-C16-C17-C18 -60°; S2 on C5 equatorial; O10 on C9 axial; C16 on C15 axial, 0.00
- 2: C1-S2-C5-C6 -79°; O8-C9-O10-C11 -80°; C9-O10-C11-F12 -176°; C9-C15-C16-C17 59°; C15-C16-C17-C18 49°; S2 on C5 equatorial; O10 on C9 axial; C16 on C15 axial, 0.45
- 3: C1-S2-C5-C6 180°; O8-C9-O10-C11 -83°; C9-O10-C11-F12 60°; C9-C15-C16-C17 99°; C15-C16-C17-C18 -60°; S2 on C5 equatorial; O10 on C9 axial; C16 on C15 axial, 1.07
- 4: C1-S2-C5-C6 42°; O8-C9-O10-C11 -85°; C9-O10-C11-F12 179°; C9-C15-C16-C17 58°; C15-C16-C17-C18 171°; S2 on C5 equatorial; O10 on C9 axial; C16 on C15 axial, 2.80
- 5: C1-S2-C5-C6 65°; O8-C9-O10-C11 -88°; C9-O10-C11-F12 57°; C9-C15-C16-C17 174°; C15-C16-C17-C18 -51°, 4.38

CS(=O)(=O)[C@@H]1CCO[C@H](OC(F)(F)F)[C@H]1CCc1ccccc1

- 1: C1-S2-C5-C6 71°; O8-C9-O10-C11 81°; C9-O10-C11-F12 178°; C9-C15-C16-C17 -77°; C15-C16-C17-C18 -58°, 0.00
- 2: C1-S2-C5-C6 -55°; O8-C9-O10-C11 78°; C9-O10-C11-F12 52°; C9-C15-C16-C17 47°; C15-C16-C17-C18 58°; S2 on C5 equatorial; O10 on C9 equatorial; C16 on C15 equatorial, 1.10
- 3: C1-S2-C5-C6 61°; O8-C9-O10-C11 54°; C9-O10-C11-F12 -80°; C9-C15-C16-C17 -177°; C15-C16-C17-C18 -87°, 1.63
- 4: C1-S2-C5-C6 -50°; O8-C9-O10-C11 91°; C9-O10-C11-F12 -177°; C9-C15-C16-C17 66°; C15-C16-C17-C18 176°, 1.78
- 5: C1-S2-C5-C6 64°; O8-C9-O10-C11 54°; C9-O10-C11-F12 42°; C9-C15-C16-C17 -66°; C15-C16-C17-C18 -175°, 2.09

Nc1ccc2cccc(Cc3ccccc3)c2c1

- 1: H19-N1-C2-C3 30°; C8-C9-C10-C11 -111°; C9-C10-C11-C12 30°, 0.00
- 2: H19-N1-C2-C3 159°; C8-C9-C10-C11 -111°; C9-C10-C11-C12 37°, 0.02
- 3: H19-N1-C2-C3 -162°; C8-C9-C10-C11 -112°; C9-C10-C11-C12 32°, 0.25
- 4: H19-N1-C2-C3 160°; C8-C9-C10-C11 -1°; C9-C10-C11-C12 90°, 0.84

Cc1ccc(CSCC(=O)O)cc1

- 1: C4-C5-C6-S7 108°; C5-C6-S7-C8 -61°; C6-S7-C8-C9 -71°; S7-C8-C9-O10 83°; C8-C9-O11-H23 177°, 0.00
- 2: C4-C5-C6-S7 106°; C5-C6-S7-C8 -61°; C6-S7-C8-C9 -72°; S7-C8-C9-O10 84°; C8-C9-O11-H23 177°, 0.03
- 3: C4-C5-C6-S7 -109°; C5-C6-S7-C8 49°; C6-S7-C8-C9 66°; S7-C8-C9-O10 -17°; C8-C9-O11-H23 178°, 0.91
- 4: C4-C5-C6-S7 74°; C5-C6-S7-C8 60°; C6-S7-C8-C9 66°; S7-C8-C9-O10 -151°; C8-C9-O11-H23 -6°, 1.67

O=[N+]([O-])c1ccc(-c2ccc(CF)s2)cc1

- 1: O1-N2-C4-C5 179°; C6-C7-C8-C9 156°; C10-C11-C12-F13 -104°, 0.00
- 2: O1-N2-C4-C5 0°; C6-C7-C8-C9 -155°; C10-C11-C12-F13 -101°, 0.06

CC/C=C(/O)CP(C)C

- 1: C1-C2-C3-C4 -111°; C3-C4-O5-H16 -157°; C3-C4-C6-P7 123°; C4-C6-P7-C8 -76°, 0.00
- 2: C1-C2-C3-C4 -112°; C3-C4-O5-H16 0°; C3-C4-C6-P7 80°; C4-C6-P7-C8 66°, 0.02
- 3: C1-C2-C3-C4 110°; C3-C4-O5-H16 -155°; C3-C4-C6-P7 119°; C4-C6-P7-C8 -179°, 0.20
- 4: C1-C2-C3-C4 108°; C3-C4-O5-H16 -1°; C3-C4-C6-P7 83°; C4-C6-P7-C8 168°, 0.31